**Geometry and vibrations (computed, gas phase, Å, at the energy minimum)**

CO/N=C/C=C/CC(C)=O, C7H11NO2

21
C7H11NO2
H -0.56 2.24 0.50
H -2.64 2.68 3.57
H -1.34 3.65 2.84
H 0.61 -0.38 1.65
C 0.39 -0.04 -0.41
C 0.87 -1.34 -0.82
H 0.63 2.23 1.78
O -1.47 0.52 3.01
C 0.31 0.32 0.88
C -2.02 2.81 2.69
C -1.26 1.55 2.41
H 1.80 -4.19 -3.76
C -0.18 1.65 1.34
O 1.41 -2.91 -2.27
H 0.41 -3.12 -4.07
H 0.08 0.64 -1.20
H 2.07 -2.48 -4.18
H -2.65 3.05 1.83
C 1.42 -3.18 -3.66
H 1.19 -2.07 -0.08
N 0.92 -1.62 -2.07

Vibrational wavenumbers, cm⁻¹: 35, 37, 75, 90, 116, 123, 174, 190, 272, 286, 307, 382, 440, 465, 508, 596, 621, 779, 854, 868, 935, 956, 966, 1004, 1040, 1098, 1124, 1177, 1184, 1193, 1216, 1224, 1286, 1324, 1347, 1387, 1401, 1453, 1468, 1474, 1486, 1491, 1517, 1639, 1709, 1779, 3009, 3040, 3044, 3078, 3114, 3116, 3126, 3156, 3166, 3170, 3176
Zero-point energy: 107.6 kcal/mol
Entropy at 298.15 K (vibrations below 60 cm^-1 counted as 60): 455.6 J/(mol K)
Rotational constants (GHz): 5.770, 0.357, 0.348

CO/N=C/C=C\CC(C)=O, C7H11NO2

21
C7H11NO2
H 3.20 -1.27 -2.93
H 0.69 0.86 -0.31
C 3.50 -0.33 -2.47
H -3.84 0.07 -0.48
H -0.76 1.48 1.10
H 0.94 -1.90 1.14
C 0.49 -0.92 1.00
H -0.84 -1.23 2.57
H -2.09 -0.21 -0.68
H -2.71 1.43 -0.66
H 4.35 -0.51 -1.80
C -2.85 0.43 -0.24
C -0.50 -0.53 1.81
O -3.58 0.31 2.03
C -2.67 0.49 1.25
C -1.25 0.76 1.75
H -1.33 1.19 2.75
H 3.77 0.39 -3.23
O 2.42 0.25 -1.76
C 1.06 -0.13 -0.08
N 2.01 -0.64 -0.77

Vibrational wavenumbers, cm⁻¹: 24, 41, 64, 118, 130, 139, 169, 186, 239, 276, 376, 442, 470, 490, 532, 605, 642, 763, 834, 908, 933, 951, 968, 1010, 1036, 1051, 1105, 1152, 1184, 1193, 1219, 1252, 1274, 1300, 1344, 1395, 1442, 1468, 1471, 1484, 1488, 1491, 1517, 1621, 1688, 1778, 3041, 3043, 3069, 3111, 3121, 3126, 3139, 3159, 3165, 3169, 3191
Zero-point energy: 108.1 kcal/mol
Entropy at 298.15 K (vibrations below 60 cm^-1 counted as 60): 451.0 J/(mol K)
Rotational constants (GHz): 3.457, 0.474, 0.437

CO/N=C\C=C/CC(C)=O, C7H11NO2

21
C7H11NO2
O -0.84 -2.72 0.45
C -0.02 0.63 -1.61
C -0.25 -0.52 -0.95
H -0.16 -4.50 1.26
H -1.07 -1.15 -1.27
H -1.90 -4.36 0.91
H -1.21 -3.53 2.32
N 0.29 -2.03 0.89
H 1.50 2.00 -2.20
C 0.35 2.86 -0.64
C 0.10 2.77 0.84
C -1.03 -3.85 1.30
H 1.79 1.26 -0.62
C 1.03 1.65 -1.29
H 1.39 -0.44 0.52
H 1.06 2.81 1.37
O 0.02 3.81 -1.30
H -0.67 0.88 -2.44
C 0.52 -0.99 0.19
H -0.36 1.82 1.09
H -0.53 3.59 1.16

Vibrational wavenumbers, cm⁻¹: 26, 43, 52, 87, 139, 149, 176, 191, 224, 346, 383, 391, 511, 534, 553, 616, 732, 767, 836, 888, 897, 910, 961, 1015, 1033, 1050, 1106, 1137, 1185, 1191, 1225, 1259, 1278, 1295, 1342, 1395, 1429, 1471, 1471, 1486, 1489, 1491, 1517, 1626, 1682, 1778, 3042, 3044, 3071, 3113, 3123, 3130, 3157, 3165, 3169, 3192, 3219
Zero-point energy: 108.3 kcal/mol
Entropy at 298.15 K (vibrations below 60 cm^-1 counted as 60): 449.9 J/(mol K)
Rotational constants (GHz): 3.677, 0.490, 0.464

CO/N=C\C=C\CC(C)=O, C7H11NO2

21
C7H11NO2
C 0.12 1.25 -1.74
H 0.24 -1.80 -4.65
C 0.13 -0.76 4.10
H 0.49 -1.74 3.77
H -1.69 0.24 2.16
C 0.25 0.22 2.97
H -0.91 -0.88 4.39
N 0.30 0.92 -2.97
C -0.20 0.37 -0.63
H 0.73 -0.43 4.95
H -0.35 -0.20 -5.16
C -0.35 0.85 0.61
H 0.24 2.30 -1.55
H 1.38 -0.45 -4.82
O 1.04 1.14 2.99
C 0.37 -0.73 -4.54
H -0.70 -1.06 1.53
O 0.14 -0.46 -3.16
C -0.68 0.00 1.79
H -0.32 -0.69 -0.84
H -0.22 1.91 0.79

Vibrational wavenumbers, cm⁻¹: 27, 39, 82, 89, 111, 122, 161, 194, 252, 295, 312, 420, 466, 488, 524, 608, 724, 784, 847, 870, 894, 914, 965, 1004, 1040, 1107, 1111, 1166, 1186, 1188, 1214, 1237, 1290, 1327, 1339, 1377, 1400, 1451, 1470, 1474, 1486, 1490, 1518, 1648, 1703, 1780, 3012, 3041, 3045, 3078, 3115, 3119, 3153, 3166, 3169, 3178, 3203
Zero-point energy: 107.9 kcal/mol
Entropy at 298.15 K (vibrations below 60 cm^-1 counted as 60): 454.5 J/(mol K)
Rotational constants (GHz): 4.146, 0.408, 0.390

NS(=O)(=O)c1ccc2c(c1)C[C@H](Cl)OCC2, C10H12ClNO3S

28
C10H12ClNO3S
C -1.82 0.21 -1.86
H -2.62 1.28 0.49
C -0.92 0.86 -2.91
H -0.38 1.71 -2.49
O 1.65 -1.45 3.51
H 2.85 0.73 3.52
H -2.71 0.84 -1.76
C 0.06 -0.14 1.97
O 0.00 -0.04 -3.51
S 0.85 -0.26 3.53
C 0.59 -1.41 -1.55
C -1.71 0.70 0.60
H 1.50 -1.38 1.00
C -1.17 0.07 -0.52
H -0.12 -2.14 -1.95
C 0.61 -0.79 0.87
N 1.88 1.02 3.54
C -1.11 0.61 1.85
H 1.67 1.65 4.30
C 1.02 -0.55 -2.73
Cl 2.13 0.76 -2.15
C -0.00 -0.69 -0.38
O -0.13 -0.02 4.54
H -1.54 1.09 2.72
H -1.53 1.21 -3.75
H -2.16 -0.76 -2.24
H 1.47 -1.96 -1.22
H 1.63 -1.14 -3.41

Vibrational wavenumbers, cm⁻¹: 20, 44, 69, 122, 133, 151, 183, 218, 246, 265, 299, 320, 356, 392, 400, 420, 449, 477, 480, 493, 546, 552, 593, 606, 636, 667, 727, 747, 815, 833, 848, 874, 902, 913, 945, 979, 989, 1004, 1041, 1089, 1091, 1119, 1139, 1165, 1187, 1211, 1220, 1248, 1253, 1268, 1304, 1324, 1342, 1365, 1380, 1402, 1412, 1425, 1447, 1472, 1481, 1506, 1531, 1589, 1624, 1652, 3032, 3034, 3049, 3089, 3102, 3123, 3131, 3180, 3197, 3215, 3543, 3661
Zero-point energy: 136.3 kcal/mol
Entropy at 298.15 K (vibrations below 60 cm^-1 counted as 60): 503.2 J/(mol K)
Rotational constants (GHz): 0.899, 0.248, 0.220

C#C[C@](O)(CBr)OC, C5H7BrO2

15
C5H7BrO2
C -0.16 -0.64 1.92
O -0.73 0.13 0.87
H -0.37 0.88 -2.30
C 2.44 0.66 -0.35
C -0.84 0.90 -1.33
Br -2.69 0.39 -1.60
H -1.15 -1.56 -0.98
H 3.46 0.96 -0.35
O -0.22 -1.39 -0.81
C -0.14 -0.06 -0.38
H -0.84 1.91 -0.92
H 0.88 -0.35 2.09
H -0.75 -0.43 2.80
H -0.19 -1.70 1.69
C 1.30 0.30 -0.36

Vibrational wavenumbers, cm⁻¹: 88, 95, 118, 149, 194, 206, 284, 370, 412, 430, 501, 567, 628, 671, 674, 700, 763, 867, 1026, 1053, 1108, 1189, 1202, 1218, 1245, 1274, 1396, 1464, 1476, 1500, 1522, 2176, 3039, 3115, 3124, 3161, 3202, 3460, 3744
Zero-point energy: 70.6 kcal/mol
Entropy at 298.15 K (vibrations below 60 cm^-1 counted as 60): 403.3 J/(mol K)
Rotational constants (GHz): 2.622, 0.791, 0.697